**Conformers of O=C[C@@H]1CC[C@H](Cc2nonc2Br)CCN1 (computed, isolated molecules, atoms numbered as in the SMILES, hydrogens last, ±0.1 kcal/mol)**

{"conformer": "1", "shape": "O1-C2-C3-C4 135°; C5-C6-C7-C8 70°; C6-C7-C8-N9 -102°; hydrogen bond N16-H···O1 2.18 Å", "delta_e_kcal_per_mol": 0.00}
{"conformer": "2", "shape": "O1-C2-C3-C4 135°; C5-C6-C7-C8 65°; C6-C7-C8-N9 69°; hydrogen bond N16-H···O1 2.19 Å", "delta_e_kcal_per_mol": 0.69}
{"conformer": "3", "shape": "O1-C2-C3-C4 134°; C5-C6-C7-C8 176°; C6-C7-C8-N9 -74°; hydrogen bond N16-H···O1 2.19 Å", "delta_e_kcal_per_mol": 0.75}
{"conformer": "4", "shape": "O1-C2-C3-C4 135°; C5-C6-C7-C8 -61°; C6-C7-C8-N9 84°; hydrogen bond N16-H···O1 2.19 Å", "delta_e_kcal_per_mol": 1.28}
{"conformer": "5", "shape": "O1-C2-C3-C4 136°; C5-C6-C7-C8 57°; C6-C7-C8-N9 75°", "delta_e_kcal_per_mol": 2.35}